Conformers, calculated (isolated molecules, atoms numbered as in the SMILES, hydrogens last, ±0.004 eV)

C[C@H]1CCc2cc(C#CN3CCCCC3)[nH]c21:

| conformer | shape | ΔE (eV) |
| --- | --- | --- |
| 1 | differs in other angles | 0.000 |
| 2 | differs in other angles | 0.041 |
| 3 | differs in other angles | 0.089 |
| 4 | differs in other angles | 0.276 |
| 5 | differs in other angles | 0.281 |

C[C@H]1CCc2cc([C@H](O)OC(F)(F)F)ccc2[C@@H]1C(F)F:

| conformer | shape | ΔE (eV) |
| --- | --- | --- |
| 1 | C6-C7-C8-O9 -165°; C7-C8-O9-H32 175°; C7-C8-O10-C11 -149°; C8-O10-C11-F12 68°; C17-C18-C19-F20 -179° | 0.000 |
| 2 | C6-C7-C8-O9 5°; C7-C8-O9-H32 174°; C7-C8-O10-C11 -149°; C8-O10-C11-F12 -53°; C17-C18-C19-F20 176° | 0.027 |
| 3 | C6-C7-C8-O9 -76°; C7-C8-O9-H32 -45°; C7-C8-O10-C11 -177°; C8-O10-C11-F12 160°; C17-C18-C19-F20 174° | 0.045 |
| 4 | C6-C7-C8-O9 -87°; C7-C8-O9-H32 -42°; C7-C8-O10-C11 -146°; C8-O10-C11-F12 -55°; C17-C18-C19-F20 66° | 0.056 |
| 5 | C6-C7-C8-O9 -90°; C7-C8-O9-H32 -40°; C7-C8-O10-C11 -103°; C8-O10-C11-F12 -64°; C17-C18-C19-F20 -68° | 0.077 |

C[C@H]1CCc2cc([C@@H](O)OC(F)(F)F)ccc2[C@H]1C(F)F:

| conformer | shape | ΔE (eV) |
| --- | --- | --- |
| 1 | C6-C7-C8-O9 -145°; C7-C8-O9-H32 48°; C7-C8-O10-C11 150°; C8-O10-C11-F12 -61°; C17-C18-C19-F20 -74° | 0.000 |
| 2 | C6-C7-C8-O9 177°; C7-C8-O9-H32 -172°; C7-C8-O10-C11 148°; C8-O10-C11-F12 51°; C17-C18-C19-F20 -75° | 0.003 |
| 3 | C6-C7-C8-O9 20°; C7-C8-O9-H32 -170°; C7-C8-O10-C11 148°; C8-O10-C11-F12 53°; C17-C18-C19-F20 80° | 0.018 |
| 4 | C6-C7-C8-O9 -87°; C7-C8-O9-H32 43°; C7-C8-O10-C11 178°; C8-O10-C11-F12 -39°; C17-C18-C19-F20 -75° | 0.030 |
| 5 | C6-C7-C8-O9 17°; C7-C8-O9-H32 -171°; C7-C8-O10-C11 148°; C8-O10-C11-F12 52°; C17-C18-C19-F20 175° | 0.054 |

C[C@H]1CCc2cccc(C(F)(F)F)c2[C@H](S)C1:

| conformer | shape | ΔE (eV) |
| --- | --- | --- |
| 1 | C8-C9-C10-F11 -2°; C14-C15-S16-H30 69° | 0.000 |
| 2 | C8-C9-C10-F11 -122°; C14-C15-S16-H30 -73° | 0.085 |
| 3 | C8-C9-C10-F11 -123°; C14-C15-S16-H30 58° | 0.216 |
| 4 | C8-C9-C10-F11 -125°; C14-C15-S16-H30 -73° | 0.282 |

C[C@H]1CCc2cccc(C(F)(F)F)c2[C@@H](S)C1:

| conformer | shape | ΔE (eV) |
| --- | --- | --- |
| 1 | C8-C9-C10-F11 122°; C14-C15-S16-H30 -59° | 0.000 |
| 2 | C8-C9-C10-F11 -118°; C14-C15-S16-H30 -66° | 0.050 |
| 3 | C8-C9-C10-F11 -120°; C14-C15-S16-H30 -64° | 0.115 |
| 4 | C8-C9-C10-F11 2°; C14-C15-S16-H30 -178° | 0.132 |

C[C@H]1CCc2ccccc2[C@H]1/C=C/[C@H]1Cc2ncnnc2CN1:

| conformer | shape | ΔE (eV) |
| --- | --- | --- |
| 1 | C10-C11-C12-C13 -130°; C12-C13-C14-C15 115° | 0.000 |
| 2 | C10-C11-C12-C13 -115°; C12-C13-C14-C15 -129° | 0.006 |
| 3 | C10-C11-C12-C13 -123°; C12-C13-C14-C15 -106° | 0.032 |
| 4 | C10-C11-C12-C13 -130°; C12-C13-C14-C15 1° | 0.044 |
| 5 | C10-C11-C12-C13 -122°; C12-C13-C14-C15 -129° | 0.046 |